Calculated conformers of CSc1ccc2ccc(N(C)C)cc2n1 (gas phase, atoms numbered as in the SMILES, hydrogens last, machine-learned potential, ±0.4 kJ/mol)

conformer,shape,ΔE (kJ/mol)
1,C1-S2-C3-C4 179°; C8-C9-N10-C11 22°,0.00
2,C1-S2-C3-C4 180°; C8-C9-N10-C11 48°,0.10
3,C1-S2-C3-C4 -179°; C8-C9-N10-C11 30°,0.17